**Conformers, computed (isolated molecules, atoms numbered as in the SMILES, hydrogens last, from a machine-learned potential, ±0.1 kcal/mol)**

CS(=O)(=O)[SiH2]OCB(O)O:

conformer	shape	ΔE (kcal/mol)
1	C1-S2-Si5-O6 -66°; S2-Si5-O6-C7 -70°; Si5-O6-C7-B8 176°; O6-C7-B8-O9 179°; C7-B8-O9-H18 180°; hydrogen bond O10-H···O6 2.17 Å	0.00
2	C1-S2-Si5-O6 68°; S2-Si5-O6-C7 -81°; Si5-O6-C7-B8 163°; O6-C7-B8-O9 -2°; C7-B8-O9-H18 -1°; hydrogen bond O9-H···O6 2.22 Å	1.89
3	C1-S2-Si5-O6 -65°; S2-Si5-O6-C7 -68°; Si5-O6-C7-B8 176°; O6-C7-B8-O9 -178°; C7-B8-O9-H18 2°; hydrogen bond O10-H···O6 2.18 Å	2.23
4	C1-S2-Si5-O6 -66°; S2-Si5-O6-C7 -68°; Si5-O6-C7-B8 170°; O6-C7-B8-O9 178°; C7-B8-O9-H18 1°	3.62

C[S@@](=O)CO[SiH2][SiH3]:

conformer	shape	ΔE (kcal/mol)
1	C1-S2-C4-O5 -63°; S2-C4-O5-Si6 -72°; C4-O5-Si6-Si7 98°	0.00
2	C1-S2-C4-O5 -57°; S2-C4-O5-Si6 -97°; C4-O5-Si6-Si7 61°	1.68
3	C1-S2-C4-O5 -61°; S2-C4-O5-Si6 -66°; C4-O5-Si6-Si7 -32°	1.79
4	C1-S2-C4-O5 -170°; S2-C4-O5-Si6 75°; C4-O5-Si6-Si7 -92°	1.82

C[S@@](=O)CO[SiH2]c1ccccc1:

conformer	shape	ΔE (kcal/mol)
1	C1-S2-C4-O5 -62°; S2-C4-O5-Si6 -69°; C4-O5-Si6-C7 -144°; O5-Si6-C7-C8 -142°	0.00
2	C1-S2-C4-O5 -61°; S2-C4-O5-Si6 -69°; C4-O5-Si6-C7 -143°; O5-Si6-C7-C8 -126°	0.03
3	C1-S2-C4-O5 -53°; S2-C4-O5-Si6 -128°; C4-O5-Si6-C7 36°; O5-Si6-C7-C8 -135°	0.37
4	C1-S2-C4-O5 -178°; S2-C4-O5-Si6 85°; C4-O5-Si6-C7 -117°; O5-Si6-C7-C8 78°	0.76
5	C1-S2-C4-O5 61°; S2-C4-O5-Si6 88°; C4-O5-Si6-C7 -73°; O5-Si6-C7-C8 -75°	1.52

C[S@@](=O)CO[SiH3]:

conformer	shape	ΔE (kcal/mol)
1	C1-S2-C4-O5 -62°; S2-C4-O5-Si6 -67°	0.00
2	C1-S2-C4-O5 -172°; S2-C4-O5-Si6 72°	1.55
3	C1-S2-C4-O5 63°; S2-C4-O5-Si6 176°	2.75